## Computed electron affinities of radicals (isolated molecules, 298.15 K, from a machine-learned potential, ±2 kJ/mol)

radical: anion | electron affinity (kJ/mol)
CC(=O)N=C[O]: CC(=O)N=C[O-] | 346.3
[NH]C(=O)CSCC(N)=O: [NH-]C(=O)CSCC(N)=O | 355.1
NC(=O)[CH]SCC(N)=O: NC(=O)[CH-]SCC(N)=O | 238.5
CCCOC(=S)[CH]C#N: CCCOC(=S)[CH-]C#N | 291.0
COC[CH]C(C)=O: COC[CH-]C(C)=O | 194.9
[CH2]C(=O)CCOC: [CH2-]C(=O)CCOC | 185.5
[NH]Nc1ccccc1S: [NH-]Nc1ccccc1S | 76.1
N[N]c1ccccc1S: N[N-]c1ccccc1S | 144.0
NNc1ccccc1[S]: NNc1ccccc1[S-] | 227.4
NC(=O)C=C[S]: NC(=O)C=C[S-] | 288.2